## Calculated tautomers (gas phase, 298.15 K, from a machine-learned potential, ±0.5 kcal/mol)

tautomer A	tautomer B	ΔH (A to B) (kcal/mol)	ΔG (A to B) (kcal/mol)
CC(C)c1ccnc(O)c1	CC(C)c1cc[nH]c(=O)c1	0.4	0.3
COC(=O)c1ccnc(O)c1	COC(=O)c1cc[nH]c(=O)c1	0.8	0.7
COc1ccnc(O)c1	COc1cc[nH]c(=O)c1	-0.6	-0.7
COc1ccc(-c2ccnc(O)c2)cc1	COc1ccc(-c2cc[nH]c(=O)c2)cc1	0.8	0.6
CP(C)c1ccnc(O)c1	CP(C)c1cc[nH]c(=O)c1	0.2	0.1
CSc1ccnc(O)c1	CSc1cc[nH]c(=O)c1	4.1	3.5
C[Si](C)(C)c1ccnc(O)c1	C[Si](C)(C)c1cc[nH]c(=O)c1	0.6	0.4
N#CCc1ccnc(O)c1	N#CCc1cc[nH]c(=O)c1	0.8	0.6